# Calculated reaction enthalpies from bond strengths (gas phase, 298.15 K, bond dissociation enthalpies in kcal/mol, ±0.6 kcal/mol)

CC(=O)N1CCN(N(C)C)CC1 + S (hydrogen sulfide) -> CC(=O)N1CCN(S)CC1 + CNC (dimethylamine): ΔH -7.9 kcal/mol
  broken: N-N in CC(=O)N1CCN(N(C)C)CC1 58.0, S-H in S (hydrogen sulfide) 90.9
  formed: N-S in CC(=O)N1CCN(S)CC1 63.0, N-H in CNC (dimethylamine) 93.8

CC(=O)N1CCN(N)CC1 + ClCl (chlorine) -> CC(=O)Cl (acetyl chloride) + NN1CCN(Cl)CC1: ΔH 6.0 kcal/mol
  broken: C-N in CC(=O)N1CCN(N)CC1 91.6, Cl-Cl in ClCl (chlorine) 57.8
  formed: C-Cl in CC(=O)Cl (acetyl chloride) 84.2, N-Cl in NN1CCN(Cl)CC1 59.2

CC(=O)N1CCN(S(C)(=O)=O)CC1 + Cl (hydrogen chloride) -> CS(=O)(=O)N1CCN(Cl)CC1 + CC=O (acetaldehyde): ΔH 46.2 kcal/mol
  broken: N-C in CC(=O)N1CCN(S(C)(=O)=O)CC1 91.5, Cl-H in Cl (hydrogen chloride) 103.0
  formed: N-Cl in CS(=O)(=O)N1CCN(Cl)CC1 59.2, C-H in CC=O (acetaldehyde) 89.1

CC(=O)NN1CCN(C(C)(C)C)CC1 + F (hydrogen fluoride) -> CC(=O)NN1CCN(F)CC1 + CC(C)C (isobutane): ΔH 45.1 kcal/mol
  broken: N-C in CC(=O)NN1CCN(C(C)(C)C)CC1 77.3, F-H in F (hydrogen fluoride) 136.3
  formed: N-F in CC(=O)NN1CCN(F)CC1 71.7, C-H in CC(C)C (isobutane) 96.8